# Enthalpies of homolysis, computed (gas phase, 298.15 K, ±3 kJ/mol)

## N#CCC=Cc1cccc(Cc2ccccc2)c1

bond: radicals formed, enthalpy of homolysis (kJ/mol)
C-C: [C]#N + [CH2]C=Cc1cccc(Cc2ccccc2)c1, 424.1
C-C: [CH2]C#N + [CH]=Cc1cccc(Cc2ccccc2)c1, 395.2
C-C: [CH]=CCC#N + [c]1cccc(Cc2ccccc2)c1, 493.5
C-C: N#CCC=Cc1c[c]ccc1 + [CH2]c1ccccc1 (benzyl radical), 380.9
C-C: [CH2]c1cccc(C=CCC#N)c1 + [c]1ccccc1 (phenyl radical), 380.2
C-H: N#C[CH]C=Cc1cccc(Cc2ccccc2)c1 + [H] (hydrogen atom), 322.5
C-H: N#CC[C]=Cc1cccc(Cc2ccccc2)c1 + [H] (hydrogen atom), 461.0
C-H: N#CCC=[C]c1cccc(Cc2ccccc2)c1 + [H] (hydrogen atom), 439.6
C-H: N#CCC=Cc1[c]ccc(Cc2ccccc2)c1 + [H] (hydrogen atom), 474.9
C-H: N#CCC=Cc1c[c]cc(Cc2ccccc2)c1 + [H] (hydrogen atom), 472.3
C-H: N#CCC=Cc1cc[c]c(Cc2ccccc2)c1 + [H] (hydrogen atom), 472.6
C-H: N#CCC=Cc1cccc([CH]c2ccccc2)c1 + [H] (hydrogen atom), 348.4
C-H: N#CCC=Cc1cccc(Cc2[c]cccc2)c1 + [H] (hydrogen atom), 472.3
C-H: N#CCC=Cc1cccc(Cc2c[c]ccc2)c1 + [H] (hydrogen atom), 470.9
C-H: N#CCC=Cc1cccc(Cc2cc[c]cc2)c1 + [H] (hydrogen atom), 473.2
C-H: N#CCC=Cc1[c]c(Cc2ccccc2)ccc1 + [H] (hydrogen atom), 465.1

## CSC(=O)C(=O)C(F)(F)F

C-S: [CH3] (methyl radical) + O=C([S])C(=O)C(F)(F)F, 330.8
C-S: C[S] + O=[C]C(=O)C(F)(F)F, 297.5
C-C: CS[C]=O + O=[C]C(F)(F)F, 298.2
C-C: CSC(=O)[C]=O + F[C](F)F, 341.0
C-F: CSC(=O)C(=O)[C](F)F + [F] (fluorine atom), 477.2
C-H: [CH2]SC(=O)C(=O)C(F)(F)F + [H] (hydrogen atom), 399.6

## COC(=O)CC(=O)Nc1cccc(C=O)c1

C-O: [CH3] (methyl radical) + [O]C(=O)CC(=O)Nc1cccc(C=O)c1, 382.1
C-O: C[O] (methoxy radical) + O=[C]CC(=O)Nc1cccc(C=O)c1, 428.5
C-C: CO[C]=O + [CH2]C(=O)Nc1cccc(C=O)c1, 381.4
C-C: [CH2]C(=O)OC + O=[C]Nc1cccc(C=O)c1, 356.3
C-N: COC(=O)C[C]=O + [NH]c1cccc(C=O)c1, 368.8
C-N: COC(=O)CC([NH])=O + O=Cc1c[c]ccc1, 475.4
C-C: COC(=O)CC(=O)Nc1c[c]ccc1 + [CH]=O (formyl radical), 415.4
C-H: [CH2]OC(=O)CC(=O)Nc1cccc(C=O)c1 + [H] (hydrogen atom), 419.4
C-H: COC(=O)[CH]C(=O)Nc1cccc(C=O)c1 + [H] (hydrogen atom), 387.8
N-H: COC(=O)CC(=O)[N]c1cccc(C=O)c1 + [H] (hydrogen atom), 427.9
C-H: COC(=O)CC(=O)Nc1[c]ccc(C=O)c1 + [H] (hydrogen atom), 474.1
C-H: COC(=O)CC(=O)Nc1c[c]cc(C=O)c1 + [H] (hydrogen atom), 472.5
C-H: COC(=O)CC(=O)Nc1cc[c]c(C=O)c1 + [H] (hydrogen atom), 477.4
C-H: COC(=O)CC(=O)Nc1cccc([C]=O)c1 + [H] (hydrogen atom), 381.4
C-H: COC(=O)CC(=O)Nc1[c]c(C=O)ccc1 + [H] (hydrogen atom), 476.9

## C#Cc1cccc(NCC=C)c1

C-C: [C]#C + C=CCNc1c[c]ccc1, 584.2
C-N: C#Cc1c[c]ccc1 + C=CC[NH], 423.9
C-N: C#Cc1cccc([NH])c1 + [CH2]C=C (allyl radical), 247.5
C-C: C#Cc1cccc(N[CH2])c1 + [CH]=C (vinyl radical), 383.4
C-H: [C]#Cc1cccc(NCC=C)c1 + [H] (hydrogen atom), 543.5
C-H: C#Cc1[c]ccc(NCC=C)c1 + [H] (hydrogen atom), 480.9
C-H: C#Cc1c[c]cc(NCC=C)c1 + [H] (hydrogen atom), 471.3
C-H: C#Cc1cc[c]c(NCC=C)c1 + [H] (hydrogen atom), 473.2
N-H: C#Cc1cccc([N]CC=C)c1 + [H] (hydrogen atom), 375.6
C-H: C#Cc1cccc(N[CH]C=C)c1 + [H] (hydrogen atom), 323.7
C-H: C#Cc1cccc(NC[C]=C)c1 + [H] (hydrogen atom), 452.7
C-H: [CH]=CCNc1cccc(C#C)c1 + [H] (hydrogen atom), 466.7
C-H: C#Cc1[c]c(NCC=C)ccc1 + [H] (hydrogen atom), 476.2

## CN(C)CC(S)C(=O)NCc1ccccc1

C-N: [CH3] (methyl radical) + C[N]CC(S)C(=O)NCc1ccccc1, 328.3
C-N: C[N]C + [CH2]C(S)C(=O)NCc1ccccc1, 341.9
C-C: [CH2]N(C)C + O=C([CH]S)NCc1ccccc1, 290.9
C-S: CN(C)C[CH]C(=O)NCc1ccccc1 + [SH] (sulfanyl radical), 299.9
C-C: CN(C)C[CH]S + O=[C]NCc1ccccc1, 343.1
C-N: CN(C)CC(S)[C]=O + [NH]Cc1ccccc1, 425.3
C-N: CN(C)CC(S)C([NH])=O + [CH2]c1ccccc1 (benzyl radical), 365.1
C-C: [CH2]NC(=O)C(S)CN(C)C + [c]1ccccc1 (phenyl radical), 404.4
C-H: [CH2]N(C)CC(S)C(=O)NCc1ccccc1 + [H] (hydrogen atom), 391.7
C-H: CN(C)[CH]C(S)C(=O)NCc1ccccc1 + [H] (hydrogen atom), 390.0
C-H: CN(C)C[C](S)C(=O)NCc1ccccc1 + [H] (hydrogen atom), 364.2
S-H: CN(C)CC([S])C(=O)NCc1ccccc1 + [H] (hydrogen atom), 363.1
N-H: CN(C)CC(S)C(=O)[N]Cc1ccccc1 + [H] (hydrogen atom), 459.2
C-H: CN(C)CC(S)C(=O)N[CH]c1ccccc1 + [H] (hydrogen atom), 365.7
C-H: CN(C)CC(S)C(=O)NCc1[c]cccc1 + [H] (hydrogen atom), 476.8
C-H: CN(C)CC(S)C(=O)NCc1c[c]ccc1 + [H] (hydrogen atom), 470.6
C-H: CN(C)CC(S)C(=O)NCc1cc[c]cc1 + [H] (hydrogen atom), 471.8

## NC(=O)CBC1CCC1

C-N: [NH2] (amino radical) + O=[C]CBC1CCC1, 409.7
C-C: N[C]=O + [CH2]BC1CCC1, 342.0
C-B: [CH2]C(N)=O + [BH]C1CCC1, 423.6
C-B: [BH]CC(N)=O + [CH]1CCC1, 431.3
N-H: [NH]C(=O)CBC1CCC1 + [H] (hydrogen atom), 464.6
C-H: NC(=O)[CH]BC1CCC1 + [H] (hydrogen atom), 386.6
B-H: NC(=O)C[B]C1CCC1 + [H] (hydrogen atom), 432.6
C-H: NC(=O)CB[C]1CCC1 + [H] (hydrogen atom), 360.3
C-H: NC(=O)CBC1[CH]CC1 + [H] (hydrogen atom), 413.9
C-H: NC(=O)CBC1C[CH]C1 + [H] (hydrogen atom), 415.5

## O=C(O)C(O)C(=O)OCc1ccccc1

C-O: O=[C]C(O)C(=O)OCc1ccccc1 + [OH] (hydroxyl radical), 457.4
C-C: O=[C]O + O=C([CH]O)OCc1ccccc1, 311.1
C-O: O=C(O)[CH]C(=O)OCc1ccccc1 + [OH] (hydroxyl radical), 362.6
C-C: O=C(O)[CH]O + O=[C]OCc1ccccc1, 312.6
C-O: O=[C]C(O)C(=O)O + [O]Cc1ccccc1, 424.3
C-O: [O]C(=O)C(O)C(=O)O + [CH2]c1ccccc1 (benzyl radical), 334.7
C-C: [CH2]OC(=O)C(O)C(=O)O + [c]1ccccc1 (phenyl radical), 432.7
O-H: [O]C(=O)C(O)C(=O)OCc1ccccc1 + [H] (hydrogen atom), 465.2
C-H: O=C(O)[C](O)C(=O)OCc1ccccc1 + [H] (hydrogen atom), 324.8
O-H: [O]C(C(=O)O)C(=O)OCc1ccccc1 + [H] (hydrogen atom), 469.1
C-H: O=C(O)C(O)C(=O)O[CH]c1ccccc1 + [H] (hydrogen atom), 365.1
C-H: O=C(O)C(O)C(=O)OCc1[c]cccc1 + [H] (hydrogen atom), 474.3
C-H: O=C(O)C(O)C(=O)OCc1c[c]ccc1 + [H] (hydrogen atom), 474.3
C-H: O=C(O)C(O)C(=O)OCc1cc[c]cc1 + [H] (hydrogen atom), 470.2